## Computed tautomeric equilibria (isolated molecules, 298.15 K, machine-learned potential, ±3 kJ/mol)

tautomer A,tautomer B,ΔH (A to B) (kJ/mol),ΔG (A to B) (kJ/mol),B at equilibrium (%)
CCC(=O)COS(=O)(=O)O,CC=C(O)COS(=O)(=O)O,50.8,48.7,<1
CCC(=O)COS(=O)(=O)O,CCC(O)=COS(=O)(=O)O,58.1,54.7,<1
ON=C([SiH3])COC(F)(F)F,O=NC([SiH3])COC(F)(F)F,67.7,66.4,<1
Cc1ccncc1O,CC1C=CN=CC1=O,99.6,98.2,<1
CC(=O)NCNCC#N,C=C(O)NCNCC#N,108.0,111.0,<1
CC(=O)NCNCC#N,CC(O)=NCNCC#N,60.3,61.2,<1
CC(=O)Oc1cc2ccccc2[nH]1,C=C(O)Oc1cc2ccccc2[nH]1,110.6,112.2,<1
C[Si](C)(C)C[Si](C)(CC=O)c1cccc(O)c1,C[Si](C)(C)C[Si](C)(C=CO)C1=CC=CC(=O)C1,106.8,105.5,<1
C[Si](C)(C)C[Si](C)(CC=O)c1cccc(O)c1,C[Si](C)(C)C[Si](C)(C=CO)c1cccc(O)c1,37.5,37.4,<1
C[Si](C)(C)C[Si](C)(CC=O)c1cccc(O)c1,C[Si](C)(C)C[Si](C)(CC=O)C1=CC=CC(=O)C1,72.7,70.2,<1
O=C(CC(=O)OO)NCc1ccccc1,O=C(CC(O)=NCc1ccccc1)OO,64.9,65.0,<1
O=C(CC(=O)OO)NCc1ccccc1,O=C(C=C(O)OO)NCc1ccccc1,56.2,55.7,<1
O=C(CC(=O)OO)NCc1ccccc1,OOC(O)=CC(O)=NCc1ccccc1,115.4,115.5,<1
O=C(CC(=O)OO)NCc1ccccc1,O=C(C=C(O)NCc1ccccc1)OO,29.0,31.3,<1